Geometry of CN[C@@H]1CCCCN[C@H]1NN, C7H18N4, calculated (gas phase, Å, at the energy minimum)

Rotational constants (GHz): 1.126, 1.063, 0.598

29
C7H18N4
N 0.5052 -0.7901 -2.2104
C 2.1898 0.7924 0.6081
H -3.3569 -0.8226 0.6594
C -0.7141 -0.6621 -0.1460
C 1.4772 0.8382 1.9574
H 0.3427 0.9705 -1.0532
C -3.1538 -0.7141 -0.4121
H 2.2739 -0.3590 -2.9379
H 1.7965 -0.0163 2.5618
N -1.9043 -0.0395 -0.7269
H -3.9798 -0.1643 -0.8584
H -0.7849 -1.7288 -0.3809
N 1.3170 -0.1532 -3.1925
H -1.5844 -0.6970 1.7993
C -0.5948 -0.5193 1.3751
H -0.4411 -0.7966 -2.5687
H -0.3996 1.6417 1.2428
H 1.2209 0.8591 -3.1143
C -0.0469 0.8198 1.8753
H 3.2642 0.7066 0.7793
C 0.4938 -0.1157 -0.9235
H -1.9527 0.9291 -0.4341
N 1.7986 -0.2566 -0.3186
H 1.8112 1.7347 2.4865
H 0.0400 -1.3190 1.7648
H -3.1379 -1.7107 -0.8521
H 2.0341 1.7420 0.0893
H 1.9326 -1.1851 0.0590
H -0.4464 1.0160 2.8714